Computed electron affinities of radicals (gas phase, 298.15 K, ±0.5 kcal/mol)

radical: anion, electron affinity (kcal/mol)
[CH2]C(=O)N1CC1C: [CH2-]C(=O)N1CC1C, 42.2
[CH2]S(=O)C1CC1C=C: C=CC1CC1S([CH2-])=O, 43.6
C=CC1C[C]1S(C)=O: C=CC1C[C-]1S(C)=O, 45.5
[C]#CC1CCN(Br)C1: [C-]#CC1CCN(Br)C1, 73.4